# Computed tautomers (gas phase, 298.15 K, ±0.02 eV)

{"tautomer_a": "CC(O)=C1CCN(C2CC2)CC1", "tautomer_b": "CC(=O)C1CCN(C2CC2)CC1", "delta_h_a_to_b_ev": -0.488, "delta_g_a_to_b_ev": -0.492}
{"tautomer_a": "CC(O)=C1CCN(CN)CC1", "tautomer_b": "CC(=O)C1CCN(CN)CC1", "delta_h_a_to_b_ev": -0.486, "delta_g_a_to_b_ev": -0.490}
{"tautomer_a": "C=C(O)C1CCN(CN)CC1", "tautomer_b": "CC(=O)C1CCN(CN)CC1", "delta_h_a_to_b_ev": -0.482, "delta_g_a_to_b_ev": -0.511}
{"tautomer_a": "C=C(O)C1CCN(Cc2ccccc2)CC1", "tautomer_b": "CC(=O)C1CCN(Cc2ccccc2)CC1", "delta_h_a_to_b_ev": -0.486, "delta_g_a_to_b_ev": -0.518}
{"tautomer_a": "CC(O)=C1CCN(Cc2ccccc2)CC1", "tautomer_b": "CC(=O)C1CCN(Cc2ccccc2)CC1", "delta_h_a_to_b_ev": -0.492, "delta_g_a_to_b_ev": -0.494}
{"tautomer_a": "C=C(O)C1CCN(Cl)CC1", "tautomer_b": "CC(=O)C1CCN(Cl)CC1", "delta_h_a_to_b_ev": -0.486, "delta_g_a_to_b_ev": -0.525}
{"tautomer_a": "CC(O)=C1CCN(Cl)CC1", "tautomer_b": "CC(=O)C1CCN(Cl)CC1", "delta_h_a_to_b_ev": -0.433, "delta_g_a_to_b_ev": -0.437}
{"tautomer_a": "C=C(O)C1CCN(N(C)C)CC1", "tautomer_b": "CC(=O)C1CCN(N(C)C)CC1", "delta_h_a_to_b_ev": -0.563, "delta_g_a_to_b_ev": -0.604}
{"tautomer_a": "CC(O)=C1CCN(N(C)C)CC1", "tautomer_b": "CC(=O)C1CCN(N(C)C)CC1", "delta_h_a_to_b_ev": -0.488, "delta_g_a_to_b_ev": -0.492}
{"tautomer_a": "C=C(O)C1CCN(N)CC1", "tautomer_b": "CC(=O)C1CCN(N)CC1", "delta_h_a_to_b_ev": -0.485, "delta_g_a_to_b_ev": -0.515}
{"tautomer_a": "CC(O)=C1CCN(N)CC1", "tautomer_b": "CC(=O)C1CCN(N)CC1", "delta_h_a_to_b_ev": -0.488, "delta_g_a_to_b_ev": -0.487}
{"tautomer_a": "C=C(O)C1CCN([N+](=O)[O-])CC1", "tautomer_b": "CC(=O)C1CCN([N+](=O)[O-])CC1", "delta_h_a_to_b_ev": -0.457, "delta_g_a_to_b_ev": -0.488}
{"tautomer_a": "CC(O)=C1CCN([N+](=O)[O-])CC1", "tautomer_b": "CC(=O)C1CCN([N+](=O)[O-])CC1", "delta_h_a_to_b_ev": -0.446, "delta_g_a_to_b_ev": -0.467}
{"tautomer_a": "CC(O)=C1CCNCC1", "tautomer_b": "CC(=O)C1CCNCC1", "delta_h_a_to_b_ev": -0.497, "delta_g_a_to_b_ev": -0.501}
{"tautomer_a": "C=C(O)C1CCNCC1", "tautomer_b": "CC(=O)C1CCNCC1", "delta_h_a_to_b_ev": -0.459, "delta_g_a_to_b_ev": -0.502}
{"tautomer_a": "C=C(O)N1CCC(C#N)CC1", "tautomer_b": "CC(=O)N1CCC(C#N)CC1", "delta_h_a_to_b_ev": -1.051, "delta_g_a_to_b_ev": -1.067}
{"tautomer_a": "C=C(O)N1CCC(C(C)C)CC1", "tautomer_b": "CC(=O)N1CCC(C(C)C)CC1", "delta_h_a_to_b_ev": -1.039, "delta_g_a_to_b_ev": -1.053}
{"tautomer_a": "CC(=O)N1CCC(=CO)CC1", "tautomer_b": "CC(=O)N1CCC(C=O)CC1", "delta_h_a_to_b_ev": -0.328, "delta_g_a_to_b_ev": -0.333}
{"tautomer_a": "C=C(O)N1CCC(=CO)CC1", "tautomer_b": "CC(=O)N1CCC(C=O)CC1", "delta_h_a_to_b_ev": -1.385, "delta_g_a_to_b_ev": -1.405}
{"tautomer_a": "C=C(O)N1CCC(C=O)CC1", "tautomer_b": "CC(=O)N1CCC(C=O)CC1", "delta_h_a_to_b_ev": -1.049, "delta_g_a_to_b_ev": -1.062}
{"tautomer_a": "C=C(O)N1CCC(CO)CC1", "tautomer_b": "CC(=O)N1CCC(CO)CC1", "delta_h_a_to_b_ev": -1.035, "delta_g_a_to_b_ev": -1.049}